Computed enthalpies of isomers of C17H21N5O2 (isolated molecules, 298.15 K, ±4 kJ/mol)

isomer: enthalpy above the lowest of these (kJ/mol)
O=C(Nc1ccc(/N=C/c2c[nH]cn2)o1)N[C@H]1C[C@@H]2CCC[C@@H]2C1: 0.0
O=C(Nc1nnnc2ccccc12)[C@]12CCCCC[C@H]1COCN2: 131.6
CO[C@H](Nc1nnn[nH]1)[C@]12CCC[C@H]1C[C@@H]2C(=O)c1ccccc1: 184.1